Isomers, calculated (isolated molecules, 298.15 K)

C13H14N2O (±0.7 kcal/mol)

isomer,ΔH relative to the lowest isomer listed (kcal/mol)
Nc1ccc(-c2cccnc2CCO)cc1,8.1
CC(=O)c1ccc2ccc(N(C)C)nc2c1,7.0
N#C[C@@H]1CCN(Cc2ccccc2)C(=O)C1,6.2
CC(=O)Nc1ccc(Cc2ccccc2)[nH]1,0.0

C9H12O3 (±0.2 kcal/mol)

isomer,ΔH relative to the lowest isomer listed (kcal/mol)
C=C/C=C\[C@@H](OC=C)C(=O)OC,1.1
C=C/C=C/[C@@H](OC=C)C(=O)OC,0.0